**Heats of reaction, calculated (isolated molecules, 298.15 K, ±0.03 eV)**

reaction	type	reaction enthalpy (eV)
COc1c[nH]c(-c2ccccc2)n1 + ClCl (chlorine) -> ClCOc1c[nH]c(-c2ccccc2)n1 + Cl (hydrogen chloride)	chlorination of a saturated carbon	-1.334
COc1c[nH]c(-c2ccccc2)n1 + O[N+](=O)[O-] (nitric acid) -> COc1c[nH]c(-c2ccc([N+](=O)[O-])cc2)n1 + O (water)	nitration of the aromatic ring with nitric acid	-1.332
COc1c[nH]c(-c2ccccc2)n1 + ClCl (chlorine) -> COc1c[nH]c(-c2cccc(Cl)c2)n1 + Cl (hydrogen chloride)	chlorination of the aromatic ring	-1.274
COc1c[nH]c(-c2ccccc2)n1 + ClCl (chlorine) -> COc1c[nH]c(-c2ccccc2Cl)n1 + Cl (hydrogen chloride)	chlorination of the aromatic ring	-1.269
COc1c[nH]c(-c2ccccc2)n1 + O[N+](=O)[O-] (nitric acid) -> COc1c[nH]c(-c2ccccc2[N+](=O)[O-])n1 + O (water)	nitration of the aromatic ring with nitric acid	-1.178
COc1c[nH]c(Br)n1 + Cl (hydrogen chloride) -> COc1c[nH]c(Cl)n1 + Br (hydrogen bromide)	exchange of bromine for chlorine	0.034
COc1c[nH]c(Br)n1 + O[N+](=O)[O-] (nitric acid) -> COc1nc(Br)[nH]c1[N+](=O)[O-] + O (water)	nitration of the aromatic ring with nitric acid	-1.217
COc1c[nH]c(Br)n1 + ClCl (chlorine) -> ClCOc1c[nH]c(Br)n1 + Cl (hydrogen chloride)	chlorination of a saturated carbon	-1.322
COc1c[nH]c(Br)n1 + ClCl (chlorine) -> COc1nc(Br)[nH]c1Cl + Cl (hydrogen chloride)	chlorination of the aromatic ring	-1.074
COc1c[nH]c(C#N)n1 + ClCl (chlorine) -> N#Cc1nc(OCCl)c[nH]1 + Cl (hydrogen chloride)	chlorination of a saturated carbon	-1.282
COc1c[nH]c(C#N)n1 + O (water) -> COc1c[nH]c(C(N)=O)n1	addition of water to the C≡N bond	-1.170
COc1c[nH]c(C#N)n1 + ClCl (chlorine) -> COc1nc(C#N)[nH]c1Cl + Cl (hydrogen chloride)	chlorination of the aromatic ring	-1.054
COc1c[nH]c(C#N)n1 + O[N+](=O)[O-] (nitric acid) -> COc1nc(C#N)[nH]c1[N+](=O)[O-] + O (water)	nitration of the aromatic ring with nitric acid	-1.095
COc1c[nH]c(C#N)n1 + C (methane) -> C#N (hydrogen cyanide) + COc1c[nH]c(C)n1	exchange of groups with methane	0.185